Calculated enthalpies of isomers (gas phase, 298.15 K)

C9H12N2O2 (±0.6 kcal/mol):

isomer                          relative enthalpy (kcal/mol)
N[C@@](O)(C[C@@H]1CO1)c1ccncc1  49.0
NCCC(=O)[C@@H](O)c1ccncc1       30.3
NCC(=O)[C@@H](O)c1ccc(N)cc1     23.4
CC(=O)[C@@](N)(O)Cc1ccncc1      20.1
NC(=O)C[C@@](N)(O)c1ccccc1      0.0

C8H12N2O2 (±0.2 kcal/mol):

isomer                 relative enthalpy (kcal/mol)
CC(C)/C=N\OC(=O)CCC#N  1.0
CC(C)/C=N/OC(=O)CCC#N  0.0

C10H16O4 (±0.6 kcal/mol):

isomer                            relative enthalpy (kcal/mol)
C=C[C@@H](OC/C=C/COC)OC(C)=O      52.5
C=C[C@@H](OC/C=C/CCO)C(=O)OC      49.9
C=C[C@@H](COC)OC/C=C\CC(=O)O      47.8
C=C[C@@H](CC(C)=O)OC(=O)CCCO      20.5
C=C[C@@H](CCO)OC(=O)CCC(C)=O      19.2
C=C[C@@H](OC(=O)COC(C)=O)C(C)C    8.9
C=C[C@@H](CC(=O)O)OC(=O)CC(C)C    0.1
C=C[C@@H](OC(=O)CC(=O)O)C(C)(C)C  0.0